Computed conformers of C=Cc1cnc(C2CC2)cn1 (isolated molecules, atoms numbered as in the SMILES, hydrogens last, machine-learned potential, ±0.1 kcal/mol):

| conformer | shape | relative energy (kcal/mol) |
| --- | --- | --- |
| 1 | C1-C2-C3-C4 180°; N5-C6-C7-C8 -35° | 0.00 |
| 2 | C1-C2-C3-C4 -8°; N5-C6-C7-C8 -37° | 0.90 |
| 3 | C1-C2-C3-C4 180°; N5-C6-C7-C8 146° | 1.94 |
| 4 | C1-C2-C3-C4 -10°; N5-C6-C7-C8 -144° | 2.87 |